Computed conformers of CN[C@H]1C[C@H]2OCCCCC[C@H]2N1C=O (isolated molecules, atoms numbered as in the SMILES, hydrogens last, machine-learned potential, ±0.4 kJ/mol):

conformer: shape | relative energy (kJ/mol)
1: C1-N2-C3-C4 -174°; C12-N13-C14-O15 9°; hydrogen bond N2-H···O6 2.19 Å | 0.0
2: C1-N2-C3-C4 -178°; C12-N13-C14-O15 11° | 1.0
3: C1-N2-C3-C4 70°; C12-N13-C14-O15 -179° | 1.8
4: C1-N2-C3-C4 71°; C12-N13-C14-O15 4° | 5.1
5: C1-N2-C3-C4 -67°; C12-N13-C14-O15 -174° | 8.9